**Bond dissociation enthalpies (computed, isolated molecules, 298.15 K, ±0.5 kcal/mol)**

**CC(C)(CCl)C1CC1**

bond: radicals formed, bond dissociation enthalpy (kcal/mol)
C-H: CC(C)(CCl)C1[CH]C1 + [H] (hydrogen atom), 108.3
C-H: CC(C)(CCl)[C]1CC1 + [H] (hydrogen atom), 105.5
C-H: [CH2]C(C)(CCl)C1CC1 + [H] (hydrogen atom), 101.8
C-H: CC(C)([CH]Cl)C1CC1 + [H] (hydrogen atom), 98.2
C-C: C[C](C)CCl + [CH]1CC1, 93.0
C-Cl: [CH2]C(C)(C)C1CC1 + [Cl] (chlorine atom), 86.2
C-C: C[C](C)C1CC1 + [CH2]Cl, 84.4
C-C: [CH3] (methyl radical) + C[C](CCl)C1CC1, 82.9

**CC(C)(CCl)[N+](=O)[O-]**

C-H: [CH2]C(C)(CCl)[N+](=O)[O-] + [H] (hydrogen atom), 102.9
C-H: CC(C)([CH]Cl)[N+](=O)[O-] + [H] (hydrogen atom), 98.1
C-C: [CH3] (methyl radical) + C[C](CCl)[N+](=O)[O-], 85.7
C-Cl: [CH2]C(C)(C)[N+](=O)[O-] + [Cl] (chlorine atom), 84.2
C-C: C[C](C)[N+](=O)[O-] + [CH2]Cl, 80.9
C-N: C[C](C)CCl + O=[N+][O-], 57.7

**CC(C)(CF)C(=O)O**

C-F: [CH2]C(C)(C)C(=O)O + [F] (fluorine atom), 113.2
O-H: CC(C)(CF)C([O])=O + [H] (hydrogen atom), 109.5
C-O: CC(C)([C]=O)CF + [OH] (hydroxyl radical), 108.9
C-H: [CH2]C(C)(CF)C(=O)O + [H] (hydrogen atom), 102.8
C-H: CC(C)([CH]F)C(=O)O + [H] (hydrogen atom), 100.5
C-C: C[C](C)CF + O=[C]O, 89.0
C-C: [CH3] (methyl radical) + C[C](CF)C(=O)O, 81.8
C-C: C[C](C)C(=O)O + [CH2]F, 81.3

**CC(C)(CF)C(F)(F)F**

C-F: CC(C)(CF)[C](F)F + [F] (fluorine atom), 127.3
C-F: [CH2]C(C)(C)C(F)(F)F + [F] (fluorine atom), 112.3
C-H: [CH2]C(C)(CF)C(F)(F)F + [H] (hydrogen atom), 103.7
C-H: CC(C)([CH]F)C(F)(F)F + [H] (hydrogen atom), 100.9
C-C: C[C](C)CF + F[C](F)F, 97.2
C-C: [CH3] (methyl radical) + C[C](CF)C(F)(F)F, 90.7
C-C: C[C](C)C(F)(F)F + [CH2]F, 89.3

**CC(C)(CF)C(N)=O**

C-F: [CH2]C(C)(C)C(N)=O + [F] (fluorine atom), 113.4
N-H: CC(C)(CF)C([NH])=O + [H] (hydrogen atom), 112.3
C-H: [CH2]C(C)(CF)C(N)=O + [H] (hydrogen atom), 102.5
C-H: CC(C)([CH]F)C(N)=O + [H] (hydrogen atom), 100.6
C-N: CC(C)([C]=O)CF + [NH2] (amino radical), 99.3
C-C: C[C](C)CF + N[C]=O, 84.6
C-C: C[C](C)C(N)=O + [CH2]F, 83.9
C-C: [CH3] (methyl radical) + C[C](CF)C(N)=O, 83.8

**CC(C)(CF)S(C)(=O)=O**

C-F: [CH2]C(C)(C)S(C)(=O)=O + [F] (fluorine atom), 111.7
C-H: [CH2]S(=O)(=O)C(C)(C)CF + [H] (hydrogen atom), 104.3
C-H: [CH2]C(C)(CF)S(C)(=O)=O + [H] (hydrogen atom), 101.1
C-H: CC(C)([CH]F)S(C)(=O)=O + [H] (hydrogen atom), 99.1
C-C: [CH3] (methyl radical) + C[C](CF)S(C)(=O)=O, 89.8
C-C: C[C](C)S(C)(=O)=O + [CH2]F, 89.0
C-S: CC(C)(CF)[S](=O)=O + [CH3] (methyl radical), 71.2
C-S: C[C](C)CF + C[S](=O)=O, 70.0